# Reaction enthalpies from bond strengths (calculated, isolated molecules, 298.15 K, bond dissociation enthalpies in kJ/mol, machine-learned potential, ±3 kJ/mol)

O=C(Cc1ccc(F)cc1)OP(=O)(O)O + N -> NC(=O)Cc1ccc(F)cc1 + O=P(O)(O)O
Broken: C-O in O=C(Cc1ccc(F)cc1)OP(=O)(O)O 425.3, N-H in N 448.6
Formed: C-N in NC(=O)Cc1ccc(F)cc1 413.2, O-H in O=P(O)(O)O 479.8
ΔH = 873.9 - 893.0 = -19.1 kJ/mol